Enthalpies of isomers, calculated (gas phase, 298.15 K)

C7H10O2 (±0.4 kcal/mol):

isomer,ΔH relative to the lowest isomer listed (kcal/mol)
C=C/C=C/CCC(=O)O,0.0
CC(C)c1ccc(O)o1,3.6
C=C[C@@H]1CC[C@@H](O)C1=O,7.8
C=C(C)[C@@H](O)/C=C/C=O,23.5

C7H12BrN (±0.4 kcal/mol):

isomer,ΔH relative to the lowest isomer listed (kcal/mol)
CN(C)C1=CCC[C@@H]1Br,0.0
CN(C)[C@@H]1CCC=C1Br,7.6
CN(C)/C=C/[C@@H]1C[C@H]1Br,27.2

C11H8O2 (±0.2 kcal/mol):

isomer,ΔH relative to the lowest isomer listed (kcal/mol)
C#Cc1cccc(/C=C/C(=O)O)c1,0.0
C#Cc1cccc(/C=C\C(=O)O)c1,5.2

C5H7FO4 (±0.5 kcal/mol):

isomer,ΔH relative to the lowest isomer listed (kcal/mol)
COC(=O)C[C@@H](F)C(=O)O,0.0
CC(=O)COC(=O)[C@@H](O)F,11.9
CC(=O)O[C@@H](O)C(=O)CF,14.2

C8H10FN (±0.5 kcal/mol):

isomer,ΔH relative to the lowest isomer listed (kcal/mol)
CC(C)c1cnccc1F,0.0
CC(C)c1ccncc1F,1.4
CC(C)c1cncc(F)c1,1.5
CCc1cccnc1CF,2.1
NCc1ccc(CF)cc1,3.8
CN(C)c1cccc(F)c1,9.3
CN(C)c1ccc(F)cc1,11.1
C=C(C)c1ccc(CF)[nH]1,12.3
CN(C)c1ccccc1F,13.9
C=CCc1ccc(CF)[nH]1,18.1
FCc1ccc(C2CC2)[nH]1,24.3
Fc1ccc(C2CCC2)[nH]1,26.6

C8H9BrN4O3 (±0.7 kcal/mol):

isomer,ΔH relative to the lowest isomer listed (kcal/mol)
CCOc1nc2n[nH]nc2c(OCO)c1Br,0.0
O=[N+]([O-])CN/C=C\n1ncc2c1C[C@@H](Br)O2,77.1

C6H6ClN5 (±0.5 kcal/mol):

isomer,ΔH relative to the lowest isomer listed (kcal/mol)
CCc1nnc(NC#N)nc1Cl,0.0
Clc1ccc(Cn2cnnn2)[nH]1,6.7

C12H12O2S (±0.2 kcal/mol):

isomer,ΔH relative to the lowest isomer listed (kcal/mol)
C=C[C@@H](S/C=C/c1ccccc1)C(=O)O,0.0
C=C[C@@H](S/C=C\c1ccccc1)C(=O)O,1.2